Heats of reaction (computed, gas phase, 298.15 K, from a machine-learned potential, ±0.6 kcal/mol):

reaction	type	heat of reaction (kcal/mol)
COC1CCCC(O)N1 → COC1CCCC(=O)N1 + [H][H]	loss of hydrogen from the alcohol	3.3
COC1CCCC(O)N1 + ClCl → COC1CC(Cl)CC(O)N1 + Cl	chlorination of a saturated carbon	-30.5